Conformers, computed (gas phase, atoms numbered as in the SMILES, hydrogens last, ±0.1 kcal/mol):

C=C[C@@H](N/C=C\CC)C(N)=O

{"conformer": "1", "shape": "C1-C2-C3-N4 128°; C2-C3-N4-C5 -77°; C3-N4-C5-C6 -151°; C5-C6-C7-C8 112°; C2-C3-C9-N10 39°; hydrogen bond N4-H···O11 2.13 Å", "relative_energy_kcal_per_mol": 0.00}
{"conformer": "2", "shape": "C1-C2-C3-N4 128°; C2-C3-N4-C5 -75°; C3-N4-C5-C6 -153°; C5-C6-C7-C8 167°; C2-C3-C9-N10 39°", "relative_energy_kcal_per_mol": 0.04}
{"conformer": "3", "shape": "C1-C2-C3-N4 13°; C2-C3-N4-C5 -164°; C3-N4-C5-C6 -145°; C5-C6-C7-C8 148°; C2-C3-C9-N10 -133°", "relative_energy_kcal_per_mol": 0.36}
{"conformer": "4", "shape": "C1-C2-C3-N4 -9°; C2-C3-N4-C5 -166°; C3-N4-C5-C6 149°; C5-C6-C7-C8 -126°; C2-C3-C9-N10 -101°", "relative_energy_kcal_per_mol": 0.48}
{"conformer": "5", "shape": "C1-C2-C3-N4 125°; C2-C3-N4-C5 -167°; C3-N4-C5-C6 147°; C5-C6-C7-C8 110°; C2-C3-C9-N10 -89°", "relative_energy_kcal_per_mol": 0.74}

C=C[C@@H](N/C=C/CC)S(C)(=O)=O

{"conformer": "1", "shape": "C1-C2-C3-N4 8°; C2-C3-N4-C5 -154°; C3-N4-C5-C6 -145°; C5-C6-C7-C8 113°; C2-C3-S9-C10 168°", "relative_energy_kcal_per_mol": 0.00}
{"conformer": "2", "shape": "C1-C2-C3-N4 9°; C2-C3-N4-C5 -147°; C3-N4-C5-C6 14°; C5-C6-C7-C8 120°; C2-C3-S9-C10 170°", "relative_energy_kcal_per_mol": 0.38}
{"conformer": "3", "shape": "C1-C2-C3-N4 161°; C2-C3-N4-C5 -74°; C3-N4-C5-C6 11°; C5-C6-C7-C8 3°; C2-C3-S9-C10 -48°; hydrogen bond N4-H···O12 2.22 Å", "relative_energy_kcal_per_mol": 0.90}
{"conformer": "4", "shape": "C1-C2-C3-N4 9°; C2-C3-N4-C5 -147°; C3-N4-C5-C6 14°; C5-C6-C7-C8 2°; C2-C3-S9-C10 170°", "relative_energy_kcal_per_mol": 0.96}
{"conformer": "5", "shape": "C1-C2-C3-N4 125°; C2-C3-N4-C5 -70°; C3-N4-C5-C6 141°; C5-C6-C7-C8 121°; C2-C3-S9-C10 175°", "relative_energy_kcal_per_mol": 1.44}

C=C[C@@H](N/C=C/CC)[S@](C)=O

{"conformer": "1", "shape": "C1-C2-C3-N4 155°; C2-C3-N4-C5 -78°; C3-N4-C5-C6 15°; C5-C6-C7-C8 -115°; C2-C3-S9-C10 -53°; hydrogen bond N4-H···O11 2.13 Å", "relative_energy_kcal_per_mol": 0.00}
{"conformer": "2", "shape": "C1-C2-C3-N4 146°; C2-C3-N4-C5 -70°; C3-N4-C5-C6 -139°; C5-C6-C7-C8 115°; C2-C3-S9-C10 -56°; hydrogen bond N4-H···O11 2.20 Å", "relative_energy_kcal_per_mol": 1.25}
{"conformer": "3", "shape": "C1-C2-C3-N4 127°; C2-C3-N4-C5 -169°; C3-N4-C5-C6 16°; C5-C6-C7-C8 121°; C2-C3-S9-C10 56°", "relative_energy_kcal_per_mol": 1.72}
{"conformer": "4", "shape": "C1-C2-C3-N4 -9°; C2-C3-N4-C5 -77°; C3-N4-C5-C6 -138°; C5-C6-C7-C8 -3°; C2-C3-S9-C10 -60°; hydrogen bond N4-H···O11 2.18 Å", "relative_energy_kcal_per_mol": 1.79}
{"conformer": "5", "shape": "C1-C2-C3-N4 127°; C2-C3-N4-C5 -169°; C3-N4-C5-C6 16°; C5-C6-C7-C8 -114°; C2-C3-S9-C10 57°", "relative_energy_kcal_per_mol": 1.82}

C=C[C@@H](N/C=C\CC)[S@@](C)=O

{"conformer": "1", "shape": "C1-C2-C3-N4 11°; C2-C3-N4-C5 -173°; C3-N4-C5-C6 -151°; C5-C6-C7-C8 -85°; C2-C3-S9-C10 -65°", "relative_energy_kcal_per_mol": 0.00}
{"conformer": "2", "shape": "C1-C2-C3-N4 11°; C2-C3-N4-C5 -176°; C3-N4-C5-C6 -147°; C5-C6-C7-C8 128°; C2-C3-S9-C10 -67°", "relative_energy_kcal_per_mol": 0.06}
{"conformer": "3", "shape": "C1-C2-C3-N4 133°; C2-C3-N4-C5 -67°; C3-N4-C5-C6 -147°; C5-C6-C7-C8 113°; C2-C3-S9-C10 80°; hydrogen bond N4-H···O11 2.25 Å", "relative_energy_kcal_per_mol": 0.06}
{"conformer": "4", "shape": "C1-C2-C3-N4 124°; C2-C3-N4-C5 -59°; C3-N4-C5-C6 147°; C5-C6-C7-C8 -125°; C2-C3-S9-C10 170°; hydrogen bond N4-H···O11 2.25 Å", "relative_energy_kcal_per_mol": 0.57}

C=C[C@@H](N/C=C\CC)[S@](C)=O

{"conformer": "1", "shape": "C1-C2-C3-N4 145°; C2-C3-N4-C5 -70°; C3-N4-C5-C6 -143°; C5-C6-C7-C8 -90°; C2-C3-S9-C10 -55°; hydrogen bond N4-H···O11 2.17 Å", "relative_energy_kcal_per_mol": 0.00}
{"conformer": "2", "shape": "C1-C2-C3-N4 145°; C2-C3-N4-C5 -70°; C3-N4-C5-C6 -144°; C5-C6-C7-C8 141°; C2-C3-S9-C10 -55°; hydrogen bond N4-H···O11 2.18 Å", "relative_energy_kcal_per_mol": 0.09}
{"conformer": "3", "shape": "C1-C2-C3-N4 144°; C2-C3-N4-C5 -70°; C3-N4-C5-C6 -142°; C5-C6-C7-C8 128°; C2-C3-S9-C10 -55°; hydrogen bond N4-H···O11 2.18 Å", "relative_energy_kcal_per_mol": 0.10}
{"conformer": "4", "shape": "C1-C2-C3-N4 -7°; C2-C3-N4-C5 -77°; C3-N4-C5-C6 -146°; C5-C6-C7-C8 115°; C2-C3-S9-C10 -59°; hydrogen bond N4-H···O11 2.15 Å", "relative_energy_kcal_per_mol": 0.42}
{"conformer": "5", "shape": "C1-C2-C3-N4 9°; C2-C3-N4-C5 -88°; C3-N4-C5-C6 148°; C5-C6-C7-C8 99°; C2-C3-S9-C10 162°", "relative_energy_kcal_per_mol": 1.23}

C=C[C@@H](N/C=C/CC)c1ccc([N+](=O)[O-])cc1

{"conformer": "1", "shape": "C1-C2-C3-N4 119°; C2-C3-N4-C5 -164°; C3-N4-C5-C6 -15°; C5-C6-C7-C8 115°; C2-C3-C9-C10 83°", "relative_energy_kcal_per_mol": 0.00}
{"conformer": "2", "shape": "C1-C2-C3-N4 119°; C2-C3-N4-C5 -163°; C3-N4-C5-C6 -16°; C5-C6-C7-C8 -121°; C2-C3-C9-C10 -98°", "relative_energy_kcal_per_mol": 0.07}
{"conformer": "3", "shape": "C1-C2-C3-N4 -7°; C2-C3-N4-C5 -83°; C3-N4-C5-C6 17°; C5-C6-C7-C8 -117°; C2-C3-C9-C10 122°", "relative_energy_kcal_per_mol": 1.22}
{"conformer": "4", "shape": "C1-C2-C3-N4 121°; C2-C3-N4-C5 -173°; C3-N4-C5-C6 141°; C5-C6-C7-C8 122°; C2-C3-C9-C10 93°", "relative_energy_kcal_per_mol": 1.50}
{"conformer": "5", "shape": "C1-C2-C3-N4 120°; C2-C3-N4-C5 -173°; C3-N4-C5-C6 140°; C5-C6-C7-C8 -115°; C2-C3-C9-C10 92°", "relative_energy_kcal_per_mol": 1.53}